**Conformers, computed (isolated molecules, atoms numbered as in the SMILES, hydrogens last, ±0.004 eV)**

**O/N=C(\OC(F)(F)F)c1cccc2c1CC[C@@H](S)C2**

{"conformer": "1", "shape": "H20-O1-N2-C3 -180°; N2-C3-O4-C5 -124°; C3-O4-C5-F6 44°; N2-C3-C9-C10 58°; C16-C17-S18-H29 61°", "relative_energy_ev": 0.000}
{"conformer": "2", "shape": "H20-O1-N2-C3 -180°; N2-C3-O4-C5 -127°; C3-O4-C5-F6 164°; N2-C3-C9-C10 59°; C16-C17-S18-H29 178°", "relative_energy_ev": 0.011}
{"conformer": "3", "shape": "H20-O1-N2-C3 180°; N2-C3-O4-C5 110°; C3-O4-C5-F6 71°; N2-C3-C9-C10 129°; C16-C17-S18-H29 60°", "relative_energy_ev": 0.049}
{"conformer": "4", "shape": "H20-O1-N2-C3 -179°; N2-C3-O4-C5 66°; C3-O4-C5-F6 129°; N2-C3-C9-C10 -151°; C16-C17-S18-H29 -62°", "relative_energy_ev": 0.056}
{"conformer": "5", "shape": "H20-O1-N2-C3 -178°; N2-C3-O4-C5 51°; C3-O4-C5-F6 -103°; N2-C3-C9-C10 45°; C16-C17-S18-H29 62°", "relative_energy_ev": 0.064}

**C#C[C@@H]1CCCC[C@@H](S(=O)(=O)c2ccncn2)C1**

{"conformer": "1", "shape": "C7-C8-S9-O10 74°; C8-S9-C12-C13 -136°", "relative_energy_ev": 0.000}
{"conformer": "2", "shape": "C7-C8-S9-O10 77°; C8-S9-C12-C13 -133°", "relative_energy_ev": 0.014}
{"conformer": "3", "shape": "C7-C8-S9-O10 49°; C8-S9-C12-C13 137°", "relative_energy_ev": 0.020}
{"conformer": "4", "shape": "C7-C8-S9-O10 -172°; C8-S9-C12-C13 136°", "relative_energy_ev": 0.044}
{"conformer": "5", "shape": "C7-C8-S9-O10 -38°; C8-S9-C12-C13 108°", "relative_energy_ev": 0.067}